## Conformers of CC(=O)COCOCS(C)(=O)=O (computed, isolated molecules, atoms numbered as in the SMILES, hydrogens last, ±0.004 eV)

conformer: shape, energy above the lowest (eV)
- 1: C1-C2-C4-O5 172°; C2-C4-O5-C6 70°; C4-O5-C6-O7 125°; O5-C6-O7-C8 -50°; C6-O7-C8-S9 -79°, 0.000
- 2: C1-C2-C4-O5 -172°; C2-C4-O5-C6 93°; C4-O5-C6-O7 -68°; O5-C6-O7-C8 -72°; C6-O7-C8-S9 -173°, 0.005
- 3: C1-C2-C4-O5 175°; C2-C4-O5-C6 -69°; C4-O5-C6-O7 -77°; O5-C6-O7-C8 151°; C6-O7-C8-S9 -97°, 0.008
- 4: C1-C2-C4-O5 179°; C2-C4-O5-C6 68°; C4-O5-C6-O7 61°; O5-C6-O7-C8 -152°; C6-O7-C8-S9 81°, 0.060
- 5: C1-C2-C4-O5 171°; C2-C4-O5-C6 -93°; C4-O5-C6-O7 62°; O5-C6-O7-C8 72°; C6-O7-C8-S9 112°, 0.094